## Electron affinities of radicals, calculated (gas phase, 298.15 K, ±2 kJ/mol)

radical: anion; electron affinity (kJ/mol)
O=C(O)[CH]N=CCC1CC1: O=C(O)[CH-]N=CCC1CC1; 196
O=C(O)[CH]N=CCC(F)(F)F: O=C(O)[CH-]N=CCC(F)(F)F; 234
[O]C(=O)CN=CCC1CC1: O=C([O-])CN=CCC1CC1; 345
[O]C(=O)CN=CCCl: O=C([O-])CN=CCCl; 373
[O]C(=O)CN=CCC(F)(F)F: O=C([O-])CN=CCC(F)(F)F; 373
[O]C(=O)CN=CCBr: O=C([O-])CN=CCBr; 374